# Geometry (calculated, gas phase, Å, at the energy minimum)

21
C9H10O2
H -1.63 -0.74 -0.27
C 1.50 1.32 -1.61
H 0.39 -1.23 2.89
C 0.41 2.01 -0.93
H 0.70 2.26 0.09
C 2.39 0.71 -2.16
H 3.17 0.20 -2.66
C -0.67 -3.64 1.03
O -1.92 1.92 -0.28
H 1.46 -1.28 1.49
C 0.41 -1.33 1.81
H -1.21 1.01 -1.92
O -0.44 0.88 1.89
C -0.17 -2.60 1.39
C -0.88 1.18 -0.89
C -0.69 -0.18 -0.24
H 0.19 2.95 -1.45
C -0.27 -0.11 1.21
H 0.04 -0.78 -0.79
H -1.69 1.98 0.66
H -1.10 -4.56 0.73
SMILES: C#CCC(=O)C[C@@H](O)CC#C

29
C13H14O2
C -1.68 -1.84 -1.97
H 3.60 2.67 0.02
H -1.16 -3.90 -2.32
H -0.15 2.04 0.10
H -0.63 -4.34 0.06
C -0.95 -3.36 -0.25
H 0.48 1.79 3.04
H 2.13 3.58 -0.31
O 2.31 1.77 1.94
H -2.02 -0.33 2.26
C -0.20 0.59 1.70
C -1.07 -2.34 0.69
H -2.19 0.85 0.97
H -2.13 0.15 -1.32
C -1.25 -3.11 -1.59
C 0.48 1.24 0.50
H 2.27 0.95 -3.62
H 0.61 0.52 -0.31
C -1.80 -0.83 -1.02
C 2.56 2.57 -0.28
H 0.44 -0.22 2.05
C 1.82 1.83 0.83
H -1.92 -1.64 -3.00
C 2.35 1.42 -2.67
H -0.84 -2.54 1.73
O -0.40 1.53 2.74
C 2.44 1.96 -1.60
C -1.49 -1.07 0.32
C -1.57 0.03 1.34
SMILES: C#CCC(=O)C[C@@H](O)Cc1ccccc1

16
C6H7FO2
H -1.88 1.17 -0.41
H 0.66 -2.24 1.80
C -0.88 1.32 -0.83
C 0.26 -0.71 0.32
H 1.08 -1.01 -0.33
H -0.71 2.38 -0.94
C 0.10 0.79 0.21
H -0.57 -0.47 -4.08
C -0.66 0.03 -3.15
O 1.67 -0.60 2.30
H 1.63 0.35 2.11
F -0.58 -0.84 2.50
C -0.77 0.62 -2.11
C 0.55 -1.16 1.74
H -0.64 -1.21 -0.04
O 0.72 1.56 0.91
SMILES: C#CCC(=O)C[C@@H](O)F

23
C7H11BO4
H 1.30 -2.83 -0.63
C 0.57 -0.38 0.37
H 5.14 -1.10 -0.19
C 4.16 -1.36 -0.49
H 1.10 0.04 -1.65
H -0.58 -1.25 -2.47
O -3.77 1.83 1.90
H 1.54 -0.10 0.77
C 0.72 -0.81 -1.07
H -1.49 0.25 2.13
C -1.67 0.67 1.14
C 1.68 -1.99 -1.22
O -2.25 3.15 0.69
H -1.39 3.07 0.26
B -2.59 1.96 1.23
O 0.01 1.87 -0.08
H -2.20 -0.13 0.61
C 3.04 -1.67 -0.82
H 0.16 -1.21 0.95
H 1.68 -2.32 -2.27
H -4.26 2.65 1.91
C -0.34 0.83 0.44
O -0.58 -1.17 -1.51
SMILES: C#CC[C@@H](O)CC(=O)CB(O)O

20
C8H9NO2
H -0.97 -1.42 0.82
C 1.52 -0.26 0.68
H -0.21 0.90 0.29
O -0.03 -2.28 -0.81
H 0.66 -2.57 -0.21
C -0.65 -1.16 -0.20
H 3.10 0.70 1.74
C -3.28 1.17 0.01
C -2.66 0.25 -0.48
H 0.61 0.32 -1.14
H -1.58 -0.62 -2.05
C 2.09 2.19 0.65
O 1.73 -1.33 1.21
H -2.50 -1.75 -1.08
H -3.83 1.98 0.42
C -1.89 -0.85 -1.03
N 1.67 3.26 0.54
H 3.32 0.64 -0.00
C 0.29 0.03 -0.13
C 2.59 0.82 0.79
SMILES: C#CC[C@@H](O)CC(=O)CC#N

25
C9H12O4
H 1.05 -1.95 1.12
H 1.21 2.09 -3.89
H -0.86 -3.16 0.85
O -0.60 1.81 -2.92
C -0.19 0.90 -2.03
H 0.87 3.24 -2.58
C 2.03 0.90 3.05
C -1.34 0.02 -1.59
H 0.85 -2.04 3.58
C -0.88 -1.04 -0.62
H -2.10 0.66 -1.13
C 1.30 -0.05 3.06
C -0.57 -0.60 0.78
O -0.72 -2.82 1.75
H -1.78 -0.45 -2.47
C 0.40 -1.21 3.03
H 2.69 1.74 3.05
H 0.05 0.30 0.74
H -1.52 -0.31 1.25
C 0.11 -1.68 1.61
O -0.78 -2.20 -0.98
O 0.94 0.79 -1.65
H -0.54 -0.96 3.52
C 0.44 2.68 -3.40
H -0.05 3.34 -4.11
SMILES: C#CC[C@@H](O)CC(=O)CC(=O)OC